Electron affinities of radicals, computed (gas phase, 298.15 K, from a machine-learned potential, ±3 kJ/mol)

radical: anion; electron affinity (kJ/mol)
- COC(=O)c1ccc(C[O])cc1C(N)=O: COC(=O)c1ccc(C[O-])cc1C(N)=O; 248.6
- COC(=O)c1ccc(CO)cc1C([NH])=O: COC(=O)c1ccc(CO)cc1C([NH-])=O; 328.9